Heats of reaction (computed, gas phase, 298.15 K, from a machine-learned potential, ±0.03 eV)

reaction: type, heat of reaction (eV), ΔG (eV)
NNc1ccc(Br)cc1 + ClCl → NNc1ccc(Br)cc1Cl + Cl: chlorination of the aromatic ring, -1.275, -1.249
NNc1ccc(Br)cc1 + O[N+](=O)[O-] → NNc1ccc(Br)c([N+](=O)[O-])c1 + O: nitration of the aromatic ring with nitric acid, -1.042, -0.984
NNc1ccc(Br)cc1 + O[N+](=O)[O-] → NNc1ccc(Br)cc1[N+](=O)[O-] + O: nitration of the aromatic ring with nitric acid, -1.324, -1.276
NNc1ccc(Br)cc1 + Cl → NNc1ccc(Cl)cc1 + Br: exchange of bromine for chlorine, 0.051, 0.051
NNc1ccc(Br)cc1 + ClCl → NNc1ccc(Br)c(Cl)c1 + Cl: chlorination of the aromatic ring, -1.197, -1.173
CC(C=O)CCBr + C#N → CC(CCBr)C(O)C#N: addition of hydrogen cyanide to the carbonyl group, -0.530, -0.041
CC(C=O)CCBr + N → CC(C=O)CCN + Br: exchange of bromine for amino, 0.257, 0.283
CC(C=O)CCBr + ClCl → CC(Cl)(C=O)CCBr + Cl: chlorination of a saturated carbon, -1.283, -1.258
CC(C=O)CCBr + CN → CN=CC(C)CCBr + O: imine formation with methylamine, -0.228, -0.161
CC(C=O)CCBr + C → CC + O=CCCCBr: exchange of groups with methane, 0.159, 0.122
CC(C=O)CCBr → C=CC(C)C=O + Br: loss of hydrogen bromide, 0.774, 0.294
CC(C=O)CCBr + O → CC(CCBr)C(O)O: hydration of the carbonyl group, -0.274, 0.232
CC(C=O)CCBr + OO → CC(CCBr)C(=O)O + O: oxidation of the C(=O)-H group with hydrogen peroxide, -3.840, -3.774
COC(=O)c1ccc(CN)nn1 + C → CN + COC(=O)c1ccc(C)nn1: exchange of groups with methane, 0.184, 0.077
COC(=O)c1ccc(CN)nn1 + O[N+](=O)[O-] → COC(=O)c1nnc(CN)cc1[N+](=O)[O-] + O: nitration of the aromatic ring with nitric acid, -0.903, -0.843
COC(=O)c1ccc(CN)nn1 + ClCl → COC(=O)c1nnc(CN)cc1Cl + Cl: chlorination of the aromatic ring, -1.058, -1.035
COC(=O)c1ccc(CN)nn1 + O[N+](=O)[O-] → COC(=O)c1cc([N+](=O)[O-])c(CN)nn1 + O: nitration of the aromatic ring with nitric acid, -1.015, -0.940
COC(=O)c1ccc(CN)nn1 + O → CO + NCc1ccc(C(=O)O)nn1: hydrolysis of the C(=O)-O bond, 0.060, 0.024
COC(=O)c1ccc(CN)nn1 + ClCl → COC(=O)c1ccc(C(N)Cl)nn1 + Cl: chlorination of a saturated carbon, -1.452, -1.412
COC(=O)c1ccc(CN)nn1 + C → COC=O + Cc1ccc(CN)nn1: exchange of groups with methane, 0.209, 0.088
COC(=O)c1ccc(CN)nn1 + ClCl → NCc1ccc(C(=O)OCCl)nn1 + Cl: chlorination of a saturated carbon, -1.205, -1.167
C=CC(=O)OCNC(C)=O + Br → CC(=O)NCOC(=O)C(C)Br: addition of hydrogen bromide to the C=C bond, -0.667, -0.189
C=CC(=O)OCNC(C)=O + C=CC=C → CC(=O)NCOC(=O)C1CC=CCC1: Diels-Alder reaction with 1,3-butadiene, -1.710, -1.064
C=CC(=O)OCNC(C)=O + Cl → CC(=O)NCOC(=O)CCCl: addition of hydrogen chloride to the C=C bond, -0.607, -0.132
C=CC(=O)OCNC(C)=O + BrBr → CC(=O)NCOC(=O)C(Br)CBr: addition of bromine to the C=C bond, -1.081, -0.570
C=CC(=O)OCNC(C)=O + O → C=CC(=O)OCN + CC(=O)O: hydrolysis of the C(=O)-N bond, 0.142, 0.088
C=CC(=O)OCNC(C)=O + O → CC(=O)NCOC(=O)C(C)O: addition of water to the C=C bond, -0.509, -0.021
C=CC(=O)OCNC(C)=O + ClCl → C=CC(=O)OC(Cl)NC(C)=O + Cl: chlorination of a saturated carbon, -1.148, -1.118
C=CC(=O)OCNC(C)=O + Br → CC(=O)NCOC(=O)CCBr: addition of hydrogen bromide to the C=C bond, -0.596, -0.137
C=CC(CF)CCCO + Br → OCCCC(CF)CCBr: addition of hydrogen bromide to the C=C bond, -0.743, -0.212
C=CC(CF)CCCO + C → C=CC + OCCCCCF: exchange of groups with methane, 0.152, 0.064
C=CC(CF)CCCO + C → C=CCCF + CCCCO: exchange of groups with methane, 0.178, 0.083
C=CC(CF)CCCO + C=CC=C → OCCCC(CF)C1CC=CCC1: Diels-Alder reaction with 1,3-butadiene, -1.625, -0.945
C=CC(CF)CCCO → C=CC(CF)CCC=O + [H][H]: loss of hydrogen from the alcohol, 0.672, 0.323
C=CC(CF)CCCO + Cl → CC(Cl)C(CF)CCCO: addition of hydrogen chloride to the C=C bond, -0.713, -0.212
C=CC(CF)CCCO + O → OCCCC(CF)CCO: addition of water to the C=C bond, -0.352, 0.195
C=CC(CF)CCCO + ClCl → C=CC(CF)CC(Cl)CO + Cl: chlorination of a saturated carbon, -1.396, -1.339